Geometry (computed, isolated molecules, Å, at the energy minimum)

**CC(=O)OC/N=C/CCc1ccccc1, C12H15NO2**

Rotational constants (GHz): 0.845, 0.460, 0.338

30
CC(=O)OC/N=C/CCc1ccccc1 C12H15NO2
H 0.211 -2.528 -2.399
C -0.296 -1.467 0.720
C -2.634 -1.441 1.316
C 0.988 0.681 -1.472
C 0.455 -1.752 -1.672
C 0.071 2.206 2.295
H -0.305 -0.168 -2.922
C -2.967 -1.658 -0.018
C -0.620 -1.683 -0.619
H -1.025 -1.184 2.716
H 1.404 -2.024 -1.210
C -1.295 -1.348 1.682
H -4.005 -1.739 -0.311
O 1.411 2.580 0.402
H -2.232 -1.951 -2.011
H 0.742 -1.378 1.013
N 2.143 1.203 -1.468
C 1.261 1.787 1.486
H 0.127 1.754 3.279
H 0.216 0.983 -0.762
H -3.410 -1.353 2.062
C 2.467 2.209 -0.498
C 0.633 -0.418 -2.419
H 1.418 -0.508 -3.168
O 1.981 0.855 1.735
H 2.723 3.126 -1.021
C -1.966 -1.778 -0.975
H -0.828 1.852 1.791
H 3.317 1.856 0.081
H 0.017 3.288 2.366

**CN(C)COCOCF, C5H12FNO2**

Rotational constants (GHz): 3.565, 0.713, 0.668

21
CN(C)COCOCF C5H12FNO2
H 1.722 1.811 1.024
N -1.488 -0.343 -0.963
O 0.278 0.701 0.202
H -2.335 1.171 0.275
H -1.545 -1.128 1.018
H 3.216 -1.436 1.159
H -3.445 0.356 -0.844
H -0.971 -2.233 -0.248
H 1.767 1.736 -0.768
F 3.228 0.213 2.295
C -2.432 0.737 -0.726
H -2.275 1.525 -1.462
H -0.050 0.851 -1.826
C 1.578 1.178 0.150
C 2.605 -0.555 1.327
H 0.504 -0.749 -1.259
H 1.615 -0.801 1.709
C -0.146 0.098 -1.038
C -1.679 -1.436 -0.025
H -2.687 -1.831 -0.141
O 2.541 0.135 0.138

**CCOc1nc(OCNC(F)F)ncc1F, C8H10F3N3O2**

Rotational constants (GHz): 0.945, 0.265, 0.241

26
CCOc1nc(OCNC(F)F)ncc1F C8H10F3N3O2
H -3.126 -0.058 2.605
F -4.042 -2.298 1.878
H 4.894 1.255 -0.979
C -3.222 -1.476 1.183
H -1.175 -1.515 -2.737
H 2.708 1.910 0.068
C 0.667 -0.810 -1.941
F -1.960 -1.961 1.415
N 0.478 0.603 -0.050
H -3.335 1.842 1.217
C 1.236 -0.016 -0.929
C 3.109 0.902 0.160
H -3.420 -1.557 0.119
N -3.391 -0.162 1.636
O 2.556 0.087 -0.893
H 4.976 -0.155 0.082
F 1.446 -1.436 -2.826
N -1.478 -0.283 -1.083
C 4.605 0.863 -0.006
O -1.542 1.103 0.754
C -0.843 0.431 -0.176
C -2.965 0.912 0.801
H 5.074 1.471 0.766
H -3.346 0.764 -0.205
C -0.692 -0.914 -1.979
H 2.788 0.499 1.119

**Nc1nc(NO)oc1OC(F)(F)F, C4H4F3N3O3**

Rotational constants (GHz): 1.420, 0.507, 0.408

17
Nc1nc(NO)oc1OC(F)(F)F C4H4F3N3O3
H 3.109 2.527 0.229
H 0.707 3.409 0.477
F 0.993 -1.882 -2.007
H -2.980 0.266 1.185
C 0.207 -2.488 -1.129
F -1.031 -2.468 -1.611
C -1.148 0.105 0.421
C -0.023 -0.584 0.140
N -2.458 -0.314 0.548
H -2.554 -1.293 0.767
O 2.420 2.527 0.898
O 0.272 -1.910 0.105
N 1.227 2.615 0.125
C 0.452 1.479 0.284
O 1.034 0.300 0.043
F 0.592 -3.739 -0.993
N -0.819 1.451 0.519

**Nc1ccc([C@@H](O)[C@@H](O)Cc2ccccc2)cc1, C15H17NO2**

Rotational constants (GHz): 0.781, 0.209, 0.183

35
Nc1ccc([C@@H](O)[C@@H](O)Cc2ccccc2)cc1 C15H17NO2
C -0.491 1.140 2.504
C 0.564 -1.023 1.731
H 2.659 0.654 1.391
N 0.757 4.622 2.593
H 2.750 3.084 1.741
H -0.599 0.425 -0.378
H 0.206 -2.969 -0.763
C 0.724 3.232 2.440
C 0.615 0.452 2.016
C -0.714 -0.657 -0.448
H 0.613 0.359 -2.587
H 1.677 4.996 2.754
C 1.837 2.543 1.955
C -1.657 -2.126 -2.267
C 0.488 -1.313 0.230
H -0.977 -2.252 -5.587
H -1.308 3.032 3.098
C -1.714 -2.551 -3.593
H -0.614 -2.495 2.047
C -0.820 -1.077 -1.887
O 0.428 -2.733 0.142
C -0.037 -0.461 -2.866
C -0.439 2.513 2.715
H 1.486 -1.491 2.094
C -0.092 -0.880 -4.190
H 0.515 -0.387 -4.936
H -2.372 -3.363 -3.870
H -2.279 -2.604 -1.521
C 1.779 1.171 1.752
O -0.550 -1.596 2.387
H -1.394 0.593 2.729
C -0.931 -1.929 -4.557
H 0.100 4.974 3.268
H 1.409 -0.949 -0.240
H -1.616 -0.934 0.099